Computed positions (Å), relaxed molecules. Atoms in the order of the SMILES, hydrogens last

N#Cc1cc[nH]c(=O)c1

Positions:
N1 1.773 -2.509 -1.967
C2 1.212 -1.723 -1.329
C3 0.513 -0.732 -0.558
C4 -0.068 0.384 -1.238
C5 -0.721 1.303 -0.490
N6 -0.815 1.162 0.862
C7 -0.278 0.111 1.604
O8 -0.409 0.072 2.813
C9 0.420 -0.872 0.795
H10 0.011 0.488 -2.307
H11 -1.191 2.177 -0.911
H12 -1.304 1.853 1.409
H13 0.857 -1.712 1.313

Angles: N1–C2–C3 179°, C2–C3–C4 119°, C2–C3–C9 120°, C4–C3–C9 122°, C3–C4–C5 118°, C4–C5–N6 121°, C5–N6–C7 125°, N6–C7–O8 121°, N6–C7–C9 114°, O8–C7–C9 126°, C3–C9–C7 121°

CC(=O)/C(C)=C\C(F)F

Positions:
C1 -1.391 0.591 -1.717
C2 -0.065 0.533 -1.005
O3 0.864 1.234 -1.347
C4 0.054 -0.430 0.140
C5 -0.776 -1.681 0.083
C6 0.851 -0.179 1.186
C7 1.692 1.032 1.404
F8 1.477 1.472 2.679
F9 3.006 0.686 1.333
H10 -2.197 0.775 -1.006
H11 -1.361 1.379 -2.462
H12 -1.602 -0.363 -2.201
H13 -0.571 -2.242 -0.829
H14 -0.560 -2.321 0.935
H15 -1.842 -1.450 0.088
H16 0.903 -0.891 2.001
H17 1.517 1.854 0.720

Angles: C1–C2–O3 121°, C1–C2–C4 117°, O3–C2–C4 122°, C2–C4–C5 117°, C2–C4–C6 122°, C5–C4–C6 121°, C4–C6–C7 127°, C6–C7–F8 108°, C6–C7–F9 109°, F8–C7–F9 106°